## Computed bond lengths and angles of CC(C)C#C[C@@H]1CSC[C@H]2NCCCC[C@H]12 (isolated molecules, atoms numbered as in the SMILES, hydrogens last)

bond: length (Å)
C1-C2: 1.529
C2-C3: 1.529
C2-C4: 1.466
C4#C5: 1.208
C5-C6: 1.465
C6-C7: 1.531
C7-S8: 1.801
S8-C9: 1.802
C9-C10: 1.523
C10-N11: 1.467
N11-C12: 1.461
C12-C13: 1.519
C13-C14: 1.527
C14-C15: 1.532
C15-C16: 1.540
C16-C6: 1.544
C16-C10: 1.530

angle: value (degrees)
C1-C2-C3: 111.0
C1-C2-C4: 110.4
C3-C2-C4: 110.6
C2-C4-C5: 177.5
C4-C5-C6: 179.8
C5-C6-C7: 111.8
C5-C6-C16: 112.4
C7-C6-C16: 111.6
C6-C7-S8: 113.4
C7-S8-C9: 97.5
S8-C9-C10: 113.0
C9-C10-N11: 109.1
C9-C10-C16: 110.9
N11-C10-C16: 110.4